Molecules relaxed and distorted: computed positions (nm); atoms in the order of the SMILES, hydrogens last

C=C[C@H](S/C=C/OC(F)(F)F)c1ccc(F)cc1:

348.1 kJ/mol higher:
C1: at (-0.2521, -0.0136, -0.1338)
C2: at (-0.1650, -0.0911, -0.0675)
C3: at (-0.0606, -0.0268, 0.0166)
S4: at (0.1084, -0.0496, -0.0558)
C5: at (0.0854, 0.0484, -0.2114)
C6: at (0.1739, 0.1356, -0.2328)
O7: at (0.1595, 0.2018, -0.3663)
C8: at (0.2183, 0.3141, -0.3723)
F9: at (0.2042, 0.3483, -0.5065)
F10: at (0.3482, 0.3053, -0.3514)
F11: at (0.1739, 0.4019, -0.2977)
C12: at (-0.0434, -0.0860, 0.1615)
C13: at (-0.0089, -0.2273, 0.1754)
C14: at (-0.0119, -0.2887, 0.2930)
C15: at (-0.0352, -0.2124, 0.4145)
F16: at (-0.0325, -0.2493, 0.5298)
C17: at (-0.0632, -0.0649, 0.3985)
C18: at (-0.0645, -0.0103, 0.2814)
H19: at (-0.3291, -0.0544, -0.1969)
H20: at (-0.2525, 0.1025, -0.1228)
H21: at (-0.1569, -0.1944, -0.0724)
H22: at (-0.0753, 0.0859, 0.0341)
H23: at (0.0190, 0.0163, -0.2730)
H24: at (0.2472, 0.1903, -0.1731)
H25: at (-0.0022, -0.2914, 0.0910)
H26: at (0.0082, -0.3793, 0.3100)
H27: at (-0.0770, -0.0093, 0.4842)
H28: at (-0.0939, 0.0918, 0.2641)

Relaxed:
C1: at (-0.2502, -0.0125, -0.1322)
C2: at (-0.1599, -0.0846, -0.0660)
C3: at (-0.0546, -0.0242, 0.0214)
S4: at (0.1115, -0.0445, -0.0547)
C5: at (0.0872, 0.0408, -0.2055)
C6: at (0.1684, 0.1408, -0.2383)
O7: at (0.1596, 0.1963, -0.3649)
C8: at (0.2215, 0.3151, -0.3805)
F9: at (0.2044, 0.3537, -0.5052)
F10: at (0.3523, 0.3075, -0.3555)
F11: at (0.1717, 0.4086, -0.2993)
C12: at (-0.0478, -0.0873, 0.1582)
C13: at (-0.0191, -0.2231, 0.1733)
C14: at (-0.0141, -0.2812, 0.2993)
C15: at (-0.0385, -0.2014, 0.4098)
F16: at (-0.0341, -0.2570, 0.5319)
C17: at (-0.0667, -0.0666, 0.3988)
C18: at (-0.0710, -0.0102, 0.2718)
H19: at (-0.3249, -0.0595, -0.1946)
H20: at (-0.2520, 0.0954, -0.1246)
H21: at (-0.1588, -0.1927, -0.0747)
H22: at (-0.0724, 0.0828, 0.0317)
H23: at (0.0108, 0.0067, -0.2741)
H24: at (0.2458, 0.1800, -0.1738)
H25: at (0.0006, -0.2839, 0.0861)
H26: at (0.0082, -0.3859, 0.3127)
H27: at (-0.0848, -0.0081, 0.4877)
H28: at (-0.0929, 0.0952, 0.2612)

O/N=C(/Cc1ccccc1)CC1CCC1:

Relaxed:
O1: at (0.1395, -0.1256, -0.2861)
N2: at (0.1837, -0.1274, -0.1520)
C3: at (0.1034, -0.0632, -0.0758)
C4: at (0.1413, -0.0584, 0.0695)
C5: at (0.0399, -0.1298, 0.1557)
C6: at (-0.0328, -0.0620, 0.2531)
C7: at (-0.1268, -0.1289, 0.3310)
C8: at (-0.1491, -0.2646, 0.3117)
C9: at (-0.0771, -0.3332, 0.2144)
C10: at (0.0166, -0.2662, 0.1369)
C11: at (-0.0212, 0.0062, -0.1220)
C12: at (0.0092, 0.1452, -0.1757)
C13: at (-0.1091, 0.2359, -0.2158)
C14: at (-0.0284, 0.3561, -0.1618)
C15: at (0.0541, 0.2562, -0.0778)
H16: at (0.2065, -0.1789, -0.3294)
H17: at (0.1484, 0.0459, 0.1010)
H18: at (0.2397, -0.1038, 0.0807)
H19: at (-0.0155, 0.0438, 0.2685)
H20: at (-0.1825, -0.0749, 0.4063)
H21: at (-0.2223, -0.3167, 0.3719)
H22: at (-0.0939, -0.4389, 0.1990)
H23: at (0.0724, -0.3192, 0.0608)
H24: at (-0.0689, -0.0534, -0.1998)
H25: at (-0.0904, 0.0143, -0.0378)
H26: at (0.0799, 0.1379, -0.2584)
H27: at (-0.1400, 0.2368, -0.3201)
H28: at (-0.1959, 0.2156, -0.1528)
H29: at (-0.0824, 0.4345, -0.1092)
H30: at (0.0322, 0.4010, -0.2404)
H31: at (0.0085, 0.2415, 0.0202)
H32: at (0.1607, 0.2744, -0.0655)

359.6 kJ/mol higher:
O1: at (0.1395, -0.1256, -0.2861)
N2: at (0.1837, -0.1274, -0.1520)
C3: at (0.0794, -0.0440, -0.0529)
C4: at (0.1413, -0.0584, 0.0695)
C5: at (0.0399, -0.1298, 0.1557)
C6: at (-0.0328, -0.0620, 0.2531)
C7: at (-0.1268, -0.1289, 0.3310)
C8: at (-0.1491, -0.2646, 0.3117)
C9: at (-0.0771, -0.3332, 0.2144)
C10: at (0.0166, -0.2662, 0.1369)
C11: at (-0.0212, 0.0062, -0.1220)
C12: at (0.0092, 0.1452, -0.1757)
C13: at (-0.1091, 0.2359, -0.2158)
C14: at (-0.0284, 0.3561, -0.1618)
C15: at (0.0541, 0.2562, -0.0778)
H16: at (0.2065, -0.1789, -0.3294)
H17: at (0.1484, 0.0459, 0.1010)
H18: at (0.2397, -0.1038, 0.0807)
H19: at (-0.0155, 0.0438, 0.2685)
H20: at (-0.1825, -0.0749, 0.4063)
H21: at (-0.2223, -0.3167, 0.3719)
H22: at (-0.0939, -0.4389, 0.1990)
H23: at (0.0724, -0.3192, 0.0608)
H24: at (-0.0689, -0.0534, -0.1998)
H25: at (-0.0904, 0.0143, -0.0378)
H26: at (0.0799, 0.1379, -0.2584)
H27: at (-0.1400, 0.2368, -0.3201)
H28: at (-0.1959, 0.2156, -0.1528)
H29: at (-0.0824, 0.4345, -0.1092)
H30: at (0.0322, 0.4010, -0.2404)
H31: at (0.0085, 0.2415, 0.0202)
H32: at (0.1607, 0.2744, -0.0655)